Enthalpies of isomers (computed, isolated molecules, 298.15 K, from a machine-learned potential, ±0.3 kcal/mol):

C13H16O3

| isomer | ΔH relative to the lowest isomer listed (kcal/mol) |
| --- | --- |
| COCCC(=O)/C=C(\O)c1ccc(C)cc1 | 0.0 |
| COCCC(=O)/C=C(/O)c1ccc(C)cc1 | 13.2 |

C17H22N2O3S

| isomer | ΔH relative to the lowest isomer listed (kcal/mol) |
| --- | --- |
| CO[C@@]1(Cc2ccccn2)C[C@@]23CC[C@@H]2[C@@H](C(N)=O)CS[C@@H]3O1 | 7.1 |
| CO[C@@]1(Cc2ccccn2)C[C@@]23CC[C@@H]2[C@H](C(N)=O)CS[C@H]3O1 | 0.0 |
| CO[C@@]1(Cc2ccccn2)C[C@@]23CC[C@H]2[C@@H](C(N)=O)CS[C@@H]3O1 | 39.2 |
| CO[C@@]1(Cc2ccccn2)C[C@@]23CC[C@H]2[C@@H](C(N)=O)CS[C@H]3O1 | 6.5 |

C16H23BN4O2S

| isomer | ΔH relative to the lowest isomer listed (kcal/mol) |
| --- | --- |
| CCc1cc(SC)ccc1/C=C/c1nc(N)nn1C(C)(C)B(O)O | 2.1 |
| CCc1cc(SC)ccc1/C=C\c1nc(N)nn1C(C)(C)B(O)O | 0.0 |

C15H15FN2

| isomer | ΔH relative to the lowest isomer listed (kcal/mol) |
| --- | --- |
| C/N=C(\Cc1ccc(N)cc1)c1ccc(F)cc1 | 0.0 |
| C/N=C(/Cc1ccc(N)cc1)c1ccc(F)cc1 | 0.7 |

C7H11BrO2

| isomer | ΔH relative to the lowest isomer listed (kcal/mol) |
| --- | --- |
| CC(=O)[C@@H]1CCC[C@H](Br)O1 | 2.6 |
| CC(=O)[C@@H]1CCC[C@@H](Br)O1 | 0.0 |

C3H10N2S

| isomer | ΔH relative to the lowest isomer listed (kcal/mol) |
| --- | --- |
| CS[C@@H](N)CN | 1.7 |
| CSCC(N)N | 0.0 |
| NCCSCN | 5.3 |
| NC[C@@H](N)CS | 0.8 |
| CSCNCN | 7.6 |
| NCCNCS | 8.0 |

C12H16O

| isomer | ΔH relative to the lowest isomer listed (kcal/mol) |
| --- | --- |
| Cc1ccc([C@@H]2O[C@H]2C(C)C)cc1 | 0.0 |
| Cc1ccc([C@@H]2O[C@@H]2C(C)C)cc1 | 0.5 |

C10H14

| isomer | ΔH relative to the lowest isomer listed (kcal/mol) |
| --- | --- |
| C=CC/C=C\[C@@H]1C[C@H]1C=C | 1.0 |
| C=CC/C=C\[C@@H]1C[C@@H]1C=C | 1.1 |
| C=CC/C=C/[C@@H]1C[C@H]1C=C | 0.3 |
| C=CC/C=C/[C@@H]1C[C@@H]1C=C | 0.0 |